Proton affinities (computed, isolated molecules, 298.15 K, ±0.02 eV)

C=CCN=CCc1ccccc1

ion formed	atom	proton affinity (eV)
C=CC[NH+]=CCc1ccccc1	N	10.010

CCC1CC(CN)OC1=O

ion formed	atom	proton affinity (eV)
CCC1CC(C[NH3+])OC1=O	N	9.410
CCC1CC(CN)OC1=[OH+]	O	9.051

CCCC(C)CS(C)(=O)=O

ion formed	atom	proton affinity (eV)
CCCC(C)CS(C)(=O)=[OH+]	O	8.532

C=CC1CCCC(C#N)C1

ion formed	atom	proton affinity (eV)
C=CC1CCCC(C#[NH+])C1	N	8.447

COC1C(=O)OCC1c1ccc(N)cc1

ion formed	atom	proton affinity (eV)
COC1C(=O)OCC1c1ccc([NH3+])cc1	N	9.098
COC1C(=[OH+])OCC1c1ccc(N)cc1	O	8.953
C[OH+]C1C(=O)OCC1c1ccc(N)cc1	O	8.579
COC1C(=O)[OH+]CC1c1ccc(N)cc1	O	8.121

CC(=O)Nc1cc(O)ncn1

ion formed	atom	proton affinity (eV)
CC(=O)Nc1cc(O)nc[nH+]1	N	9.696
CC(=O)Nc1cc(O)[nH+]cn1	N	9.484
CC(=[OH+])Nc1cc(O)ncn1	O	8.870
CC(=O)Nc1cc([OH2+])ncn1	O	7.516

COCC(=O)N(C)CCN

ion formed	atom	proton affinity (eV)
COCC(=O)N(C)CC[NH3+]	N	10.157

FC(F)(F)c1cnon1

ion formed	atom	proton affinity (eV)
FC(F)(F)c1c[nH+]on1	N	7.593
FC(F)(F)c1cno[nH+]1	N	7.569

O=CN1CC1

ion formed	atom	proton affinity (eV)
[OH+]=CN1CC1	O	8.879

CS(=O)(=O)CC=CC(=O)CC(=O)O

ion formed	atom	proton affinity (eV)
CS(=O)(=O)CC=CC(=[OH+])CC(=O)O	O	9.075
CS(=O)(=O)CC=CC(=O)CC(O)=[OH+]	O	9.017
CS(=O)(=[OH+])CC=CC(=O)CC(=O)O	O	8.625